**Conformers, calculated (gas phase, atoms numbered as in the SMILES, hydrogens last, machine-learned potential, ±0.4 kJ/mol)**

N#C[C@@H]1CCN[C@@H](S(=O)(=O)N[C@@H]2CCC[C@@H]3CCNC[C@@H]3C2)N1

| conformer | shape | energy above the lowest (kJ/mol) |
| --- | --- | --- |
| 1 | N6-C7-S8-O9 -49°; C7-S8-N11-C12 66°; S8-N11-C12-C13 -112°; hydrogen bond N23-H···O10 2.26 Å | 0.0 |
| 2 | N6-C7-S8-O9 -50°; C7-S8-N11-C12 68°; S8-N11-C12-C13 -107°; hydrogen bond N23-H···O10 2.25 Å | 0.1 |
| 3 | N6-C7-S8-O9 164°; C7-S8-N11-C12 96°; S8-N11-C12-C13 -142° | 4.2 |
| 4 | N6-C7-S8-O9 -82°; C7-S8-N11-C12 -124°; S8-N11-C12-C13 71°; C2 on C3 axial; S8 on C7 equatorial; C15 on C16 axial; C22 on C21 equatorial | 11.0 |
| 5 | N6-C7-S8-O9 -48°; C7-S8-N11-C12 66°; S8-N11-C12-C13 -114°; hydrogen bond N23-H···O10 2.25 Å | 13.7 |

N#C[C@@H]1CCN[C@@H](S(=O)(=O)N[C@@H]2CCC[C@H]3CCNC[C@H]3C2)N1

| conformer | shape | energy above the lowest (kJ/mol) |
| --- | --- | --- |
| 1 | N6-C7-S8-O9 75°; C7-S8-N11-C12 -95°; S8-N11-C12-C13 -90° | 0.0 |
| 2 | N6-C7-S8-O9 173°; C7-S8-N11-C12 76°; S8-N11-C12-C13 -114°; hydrogen bond N6-H···O10 2.26 Å | 7.7 |
| 3 | N6-C7-S8-O9 68°; C7-S8-N11-C12 -99°; S8-N11-C12-C13 -87° | 18.7 |
| 4 | N6-C7-S8-O9 74°; C7-S8-N11-C12 89°; S8-N11-C12-C13 -154° | 20.5 |
| 5 | N6-C7-S8-O9 77°; C7-S8-N11-C12 70°; S8-N11-C12-C13 -124° | 22.4 |